Calculated conformers (isolated molecules, atoms numbered as in the SMILES, hydrogens last, ±0.004 eV)

O=[N+]([O-])Cc1ccc(/C=C/c2cccnc2)nc1

conformer,shape,ΔE (eV)
1,O1-N2-C4-C5 75°; N2-C4-C5-C6 -78°; C7-C8-C9-C10 180°; C9-C10-C11-C12 -3°,0.000
2,O1-N2-C4-C5 84°; N2-C4-C5-C6 -79°; C7-C8-C9-C10 -180°; C9-C10-C11-C12 176°,0.010
3,O1-N2-C4-C5 -78°; N2-C4-C5-C6 76°; C7-C8-C9-C10 -3°; C9-C10-C11-C12 -3°,0.036
4,O1-N2-C4-C5 -103°; N2-C4-C5-C6 -74°; C7-C8-C9-C10 -4°; C9-C10-C11-C12 -5°,0.037
5,O1-N2-C4-C5 81°; N2-C4-C5-C6 -76°; C7-C8-C9-C10 1°; C9-C10-C11-C12 176°,0.064

O=[N+]([O-])Cc1ccc(/C=C\c2cccnc2)nc1

conformer,shape,ΔE (eV)
1,O1-N2-C4-C5 -80°; N2-C4-C5-C6 76°; C7-C8-C9-C10 -40°; C9-C10-C11-C12 -39°,0.000
2,O1-N2-C4-C5 97°; N2-C4-C5-C6 80°; C7-C8-C9-C10 -36°; C9-C10-C11-C12 -43°,0.000
3,O1-N2-C4-C5 80°; N2-C4-C5-C6 -76°; C7-C8-C9-C10 -39°; C9-C10-C11-C12 140°,0.006
4,O1-N2-C4-C5 -99°; N2-C4-C5-C6 -78°; C7-C8-C9-C10 -39°; C9-C10-C11-C12 -41°,0.012
5,O1-N2-C4-C5 -91°; N2-C4-C5-C6 -84°; C7-C8-C9-C10 33°; C9-C10-C11-C12 -136°,0.022

O=[N+]([O-])Cc1cnncc1OC1Cc2ccccc2C1

conformer,shape,ΔE (eV)
1,O1-N2-C4-C5 -31°; N2-C4-C5-C6 117°; C9-C10-O11-C12 1°; C10-O11-C12-C13 -170°,0.000
2,O1-N2-C4-C5 -155°; N2-C4-C5-C6 -119°; C9-C10-O11-C12 14°; C10-O11-C12-C13 -174°,0.025
3,O1-N2-C4-C5 -30°; N2-C4-C5-C6 118°; C9-C10-O11-C12 -11°; C10-O11-C12-C13 -71°,0.025
4,O1-N2-C4-C5 29°; N2-C4-C5-C6 -117°; C9-C10-O11-C12 1°; C10-O11-C12-C13 166°,0.040

O=[N+]([O-])Cc1cnnn1CO

conformer,shape,ΔE (eV)
1,O1-N2-C4-C5 135°; N2-C4-C5-C6 -98°; N8-N9-C10-O11 -108°; N9-C10-O11-H17 71°,0.000
2,O1-N2-C4-C5 -108°; N2-C4-C5-C6 98°; N8-N9-C10-O11 -88°; N9-C10-O11-H17 -72°; hydrogen bond O11-H···O3 2.00 Å,0.023
3,O1-N2-C4-C5 -81°; N2-C4-C5-C6 -112°; N8-N9-C10-O11 -142°; N9-C10-O11-H17 -93°; hydrogen bond O11-H···O1 2.04 Å,0.030
4,O1-N2-C4-C5 -180°; N2-C4-C5-C6 -96°; N8-N9-C10-O11 134°; N9-C10-O11-H17 -62°,0.044

O=[N+]([O-])Cc1nccc2[nH]cc(NCc3ccccn3)c12

conformer,shape,ΔE (eV)
1,O1-N2-C4-C5 105°; N2-C4-C5-N6 -94°; C11-C12-N13-C14 5°; C12-N13-C14-C15 -74°; N13-C14-C15-C16 -41°; hydrogen bond N13-H···O3 2.06 Å,0.000
2,O1-N2-C4-C5 -104°; N2-C4-C5-N6 94°; C11-C12-N13-C14 -10°; C12-N13-C14-C15 -61°; N13-C14-C15-C16 -46°; hydrogen bond N13-H···O3 2.04 Å,0.000
3,O1-N2-C4-C5 -55°; N2-C4-C5-N6 -94°; C11-C12-N13-C14 5°; C12-N13-C14-C15 169°; N13-C14-C15-C16 152°; hydrogen bond N13-H···O1 2.19 Å,0.051
4,O1-N2-C4-C5 -73°; N2-C4-C5-N6 -94°; C11-C12-N13-C14 4°; C12-N13-C14-C15 -179°; N13-C14-C15-C16 17°; hydrogen bond N13-H···O1 2.07 Å,0.062

O=[N+]([O-])c1[nH]cnc1S(=O)(=O)CC(F)(F)S

conformer,shape,ΔE (eV)
1,O1-N2-C4-N5 8°; N7-C8-S9-O10 4°; C8-S9-C12-C13 -83°; S9-C12-C13-F14 -75°; C12-C13-S16-H21 -68°,0.000
2,O1-N2-C4-N5 167°; N7-C8-S9-O10 30°; C8-S9-C12-C13 -68°; S9-C12-C13-F14 59°; C12-C13-S16-H21 52°,0.008
3,O1-N2-C4-N5 1°; N7-C8-S9-O10 -113°; C8-S9-C12-C13 169°; S9-C12-C13-F14 52°; C12-C13-S16-H21 53°,0.054
4,O1-N2-C4-N5 172°; N7-C8-S9-O10 -93°; C8-S9-C12-C13 85°; S9-C12-C13-F14 178°; C12-C13-S16-H21 167°,0.075
5,O1-N2-C4-N5 8°; N7-C8-S9-O10 -134°; C8-S9-C12-C13 -80°; S9-C12-C13-F14 -72°; C12-C13-S16-H21 170°,0.078